# Computed bond lengths and angles (gas phase, atoms numbered as in the SMILES, hydrogens last)

## C[Si](C)(C)[C@@]1(S(C)(=O)=O)CCc2c(Cl)cccc21

bond,length (Å)
C1-Si2,1.860
Si2-C3,1.869
Si2-C4,1.860
Si2-C5,1.936
C5-S6,1.780
S6-C7,1.771
S6=O8,1.436
S6=O9,1.439
C5-C10,1.557
C10-C11,1.541
C11-C12,1.499
C12:C13,1.386
C13-Cl14,1.732
C13:C15,1.390
C15:C16,1.392
C16:C17,1.392
C17:C18,1.392
C18-C5,1.511
C18:C12,1.395

angle,value (degrees)
C1-Si2-C3,109.0
C1-Si2-C4,111.0
C1-Si2-C5,111.8
C3-Si2-C4,110.4
C3-Si2-C5,104.8
C4-Si2-C5,109.7
Si2-C5-S6,109.3
Si2-C5-C10,110.8
Si2-C5-C18,110.1
S6-C5-C10,110.6
S6-C5-C18,112.1
C10-C5-C18,103.9
C5-S6-C7,105.9
C5-S6-O8,108.1

## C[Si](C)(C)[C@@]1(S(N)(=O)=O)CC[C@](CCl)(NC(=O)c2ncn[nH]2)C1

bond,length (Å)
C1-Si2,1.862
Si2-C3,1.868
Si2-C4,1.868
Si2-C5,1.921
C5-S6,1.777
S6-N7,1.646
S6=O8,1.432
S6=O9,1.437
C5-C10,1.554
C10-C11,1.526
C11-C12,1.531
C12-C13,1.529
C13-Cl14,1.787
C12-N15,1.466
N15-C16,1.345
C16=O17,1.226
C16-C18,1.483
C18:N19,1.320
N19:C20,1.358
C20:N21,1.325
N21:N22,1.344
C12-C23,1.533
C23-C5,1.560
N22:C18,1.339

angle,value (degrees)
C1-Si2-C3,109.1
C1-Si2-C4,110.1
C1-Si2-C5,110.8
C3-Si2-C4,109.3
C3-Si2-C5,106.4
C4-Si2-C5,111.1
Si2-C5-S6,111.1
Si2-C5-C10,112.9
Si2-C5-C23,109.9
S6-C5-C10,110.4
S6-C5-C23,107.5
C10-C5-C23,104.8
C5-S6-N7,103.9
C5-S6-O8,108.2

## C[Si](C)(C)[C@@]1(S(N)(=O)=O)NC[C@@H](S(N)(=O)=O)[C@]2(O)CCC[C@@H](F)[C@@H]21

bond,length (Å)
C1-Si2,1.857
Si2-C3,1.869
Si2-C4,1.867
Si2-C5,1.944
C5-S6,1.844
S6-N7,1.659
S6=O8,1.436
S6=O9,1.429
C5-N10,1.457
N10-C11,1.469
C11-C12,1.538
C12-S13,1.786
S13-N14,1.643
S13=O15,1.431
S13=O16,1.430
C12-C17,1.546
C17-O18,1.422
C17-C19,1.527
C19-C20,1.516
C20-C21,1.520
C21-C22,1.508
C22-F23,1.395
C22-C24,1.533
C24-C5,1.581
C24-C17,1.562

angle,value (degrees)
C1-Si2-C3,110.0
C1-Si2-C4,110.3
C1-Si2-C5,111.7
C3-Si2-C4,108.5
C3-Si2-C5,110.8
C4-Si2-C5,105.4
Si2-C5-S6,108.6
Si2-C5-N10,108.0
Si2-C5-C24,108.6
S6-C5-N10,108.7
S6-C5-C24,114.8
N10-C5-C24,107.9
C5-S6-N7,101.0
C5-S6-O8,110.1

## C[Si](C)(C)[C@@]1(S(N)(=O)=O)NC[C@H](S(N)(=O)=O)[C@@]2(O)CCC[C@H](F)[C@@H]21

bond,length (Å)
C1-Si2,1.862
Si2-C3,1.868
Si2-C4,1.871
Si2-C5,1.962
C5-S6,1.832
S6-N7,1.626
S6=O8,1.436
S6=O9,1.431
C5-N10,1.457
N10-C11,1.455
C11-C12,1.520
C12-S13,1.790
S13-N14,1.638
S13=O15,1.438
S13=O16,1.427
C12-C17,1.552
C17-O18,1.417
C17-C19,1.535
C19-C20,1.523
C20-C21,1.521
C21-C22,1.514
C22-F23,1.399
C22-C24,1.533
C24-C5,1.552
C24-C17,1.552

angle,value (degrees)
C1-Si2-C3,109.4
C1-Si2-C4,109.4
C1-Si2-C5,109.1
C3-Si2-C4,107.4
C3-Si2-C5,115.8
C4-Si2-C5,105.5
Si2-C5-S6,106.1
Si2-C5-N10,101.8
Si2-C5-C24,109.2
S6-C5-N10,110.5
S6-C5-C24,117.4
N10-C5-C24,110.4
C5-S6-N7,114.1
C5-S6-O8,104.3

## C[Si](C)(C)[C@@]1(S(N)(=O)=O)NC[C@H](S(N)(=O)=O)[C@@]2(O)CCC[C@H](F)[C@H]21

bond,length (Å)
C1-Si2,1.867
Si2-C3,1.869
Si2-C4,1.865
Si2-C5,1.962
C5-S6,1.836
S6-N7,1.650
S6=O8,1.434
S6=O9,1.433
C5-N10,1.457
N10-C11,1.460
C11-C12,1.517
C12-S13,1.785
S13-N14,1.640
S13=O15,1.431
S13=O16,1.428
C12-C17,1.543
C17-O18,1.434
C17-C19,1.526
C19-C20,1.521
C20-C21,1.522
C21-C22,1.511
C22-F23,1.420
C22-C24,1.534
C24-C5,1.560
C24-C17,1.565

angle,value (degrees)
C1-Si2-C3,111.2
C1-Si2-C4,108.3
C1-Si2-C5,113.6
C3-Si2-C4,105.5
C3-Si2-C5,109.8
C4-Si2-C5,108.1
Si2-C5-S6,106.8
Si2-C5-N10,102.7
Si2-C5-C24,122.4
S6-C5-N10,108.4
S6-C5-C24,106.0
N10-C5-C24,109.9
C5-S6-N7,105.7
C5-S6-O8,106.6

## C[Si](C)(C)[C@@]1(S)[C@H](C#N)C[C@@]1(N)F

bond,length (Å)
C1-Si2,1.863
Si2-C3,1.866
Si2-C4,1.868
Si2-C5,1.913
C5-S6,1.808
C5-C7,1.576
C7-C8,1.457
C8#N9,1.157
C7-C10,1.553
C10-C11,1.530
C11-N12,1.401
C11-F13,1.409
C11-C5,1.549

angle,value (degrees)
C1-Si2-C3,111.2
C1-Si2-C4,109.4
C1-Si2-C5,110.3
C3-Si2-C4,108.5
C3-Si2-C5,106.7
C4-Si2-C5,110.7
Si2-C5-S6,110.5
Si2-C5-C7,110.1
Si2-C5-C11,115.3
S6-C5-C7,115.6
S6-C5-C11,116.3
C7-C5-C11,87.2
C5-C7-C8,115.1
C5-C7-C10,88.6